**Conformers, computed (isolated molecules, atoms numbered as in the SMILES, hydrogens last, ±0.1 kcal/mol)**

NCCC(=O)c1ccncc1:

| conformer | shape | ΔE (kcal/mol) |
| --- | --- | --- |
| 1 | H12-N1-C2-C3 168°; N1-C2-C3-C4 67°; C2-C3-C4-O5 2°; C3-C4-C6-C7 2° | 0.00 |
| 2 | H12-N1-C2-C3 -58°; N1-C2-C3-C4 -66°; C2-C3-C4-O5 -3°; C3-C4-C6-C7 179° | 0.88 |
| 3 | H12-N1-C2-C3 -172°; N1-C2-C3-C4 176°; C2-C3-C4-O5 0°; C3-C4-C6-C7 2° | 1.49 |
| 4 | H12-N1-C2-C3 -74°; N1-C2-C3-C4 68°; C2-C3-C4-O5 72°; C3-C4-C6-C7 -162° | 1.92 |
| 5 | H12-N1-C2-C3 60°; N1-C2-C3-C4 180°; C2-C3-C4-O5 0°; C3-C4-C6-C7 180° | 2.15 |

C=C[C@@H](C)OC(=O)CS:

| conformer | shape | ΔE (kcal/mol) |
| --- | --- | --- |
| 1 | C1-C2-C3-C4 129°; C2-C3-O5-C6 83°; C3-O5-C6-O7 4°; O5-C6-C8-S9 -148°; C6-C8-S9-H19 -41° | 0.00 |
| 2 | C1-C2-C3-C4 117°; C2-C3-O5-C6 157°; C3-O5-C6-O7 -4°; O5-C6-C8-S9 -73°; C6-C8-S9-H19 66° | 0.13 |
| 3 | C1-C2-C3-C4 -121°; C2-C3-O5-C6 157°; C3-O5-C6-O7 -4°; O5-C6-C8-S9 -74°; C6-C8-S9-H19 66° | 0.16 |
| 4 | C1-C2-C3-C4 116°; C2-C3-O5-C6 153°; C3-O5-C6-O7 1°; O5-C6-C8-S9 -155°; C6-C8-S9-H19 -40° | 0.24 |
| 5 | C1-C2-C3-C4 118°; C2-C3-O5-C6 154°; C3-O5-C6-O7 3°; O5-C6-C8-S9 73°; C6-C8-S9-H19 -65° | 0.24 |

19
C=C[C@@H](C)OC(=O)CS conformer 1, 0.00 kcal/mol
C -2.39 0.92 0.66
C -1.35 1.20 -0.12
C -0.60 0.16 -0.90
C -0.43 0.54 -2.35
O 0.74 0.05 -0.36
C 0.88 -0.75 0.71
O -0.01 -1.41 1.19
C 2.28 -0.66 1.26
S 2.85 -2.21 2.00
H -2.91 1.69 1.21
H -2.74 -0.10 0.78
H -0.99 2.22 -0.21
H -1.09 -0.80 -0.79
H -1.41 0.64 -2.82
H 0.09 1.49 -2.44
H 0.14 -0.23 -2.88
H 2.29 0.14 1.99
H 2.97 -0.40 0.46
H 1.69 -2.48 2.60

19
C=C[C@@H](C)OC(=O)CS conformer 2, 0.13 kcal/mol
C 3.04 0.60 -0.04
C 1.92 0.08 -0.53
C 0.56 0.63 -0.23
C -0.15 1.15 -1.47
O -0.21 -0.47 0.32
C -1.26 -0.13 1.08
O -1.54 1.00 1.38
C -2.03 -1.35 1.50
S -2.96 -2.05 0.11
H 4.01 0.20 -0.31
H 3.01 1.44 0.64
H 1.95 -0.76 -1.22
H 0.63 1.41 0.53
H -1.14 1.50 -1.21
H -0.23 0.36 -2.21
H 0.42 1.98 -1.89
H -1.36 -2.10 1.92
H -2.76 -1.06 2.24
H -1.89 -2.42 -0.60

19
C=C[C@@H](C)OC(=O)CS conformer 3, 0.16 kcal/mol
C -1.36 1.97 -1.12
C -0.61 2.04 -0.02
C 0.27 0.95 0.52
C -0.13 0.54 1.92
O 0.16 -0.19 -0.36
C 1.19 -1.05 -0.34
O 2.20 -0.89 0.29
C 0.90 -2.24 -1.21
S -0.30 -3.34 -0.42
H -1.97 2.81 -1.42
H -1.37 1.08 -1.74
H -0.61 2.94 0.58
H 1.31 1.28 0.51
H -0.07 1.39 2.59
H -1.16 0.16 1.92
H 0.54 -0.24 2.29
H 1.81 -2.81 -1.33
H 0.53 -1.92 -2.19
H -1.32 -2.48 -0.46

19
C=C[C@@H](C)OC(=O)CS conformer 4, 0.24 kcal/mol
C 2.22 1.91 1.09
C 1.48 1.52 0.06
C 0.13 0.88 0.23
C -0.98 1.71 -0.37
O 0.20 -0.39 -0.47
C -0.63 -1.34 -0.03
O -1.40 -1.21 0.88
C -0.39 -2.63 -0.78
S -1.83 -3.71 -0.81
H 3.18 2.40 0.94
H 1.90 1.76 2.11
H 1.81 1.67 -0.96
H -0.06 0.68 1.28
H -0.80 1.89 -1.42
H -1.04 2.67 0.15
H -1.94 1.20 -0.25
H -0.11 -2.41 -1.81
H 0.46 -3.13 -0.31
H -2.19 -3.47 0.45

C=C(C)/C=C/C=C/c1cccs1:

| conformer | shape | ΔE (kcal/mol) |
| --- | --- | --- |
| 1 | C1-C2-C4-C5 -180°; C4-C5-C6-C7 -180°; C6-C7-C8-C9 -180° | 0.00 |
| 2 | C1-C2-C4-C5 -180°; C4-C5-C6-C7 180°; C6-C7-C8-C9 0° | 1.07 |
| 3 | C1-C2-C4-C5 34°; C4-C5-C6-C7 -178°; C6-C7-C8-C9 -176° | 3.17 |
| 4 | C1-C2-C4-C5 180°; C4-C5-C6-C7 -25°; C6-C7-C8-C9 176° | 3.31 |
| 5 | C1-C2-C4-C5 33°; C4-C5-C6-C7 -179°; C6-C7-C8-C9 12° | 4.30 |